**Calculated bond strengths of COC(=O)CC#CCO (gas phase, 298.15 K, from a machine-learned potential, ±2 kJ/mol)**

bond: radicals formed; bond dissociation enthalpy (kJ/mol)
- C-O: [CH3] (methyl radical) + [O]C(=O)CC#CCO; 368.3
- C-O: C[O] (methoxy radical) + O=[C]CC#CCO; 419.4
- C-C: CO[C]=O + [CH2]C#CCO; 336.1
- C-C: [CH2]C(=O)OC + [C]#CCO; 497.9
- C-C: [C]#CCC(=O)OC + [CH2]O; 503.4
- C-O: [CH2]C#CCC(=O)OC + [OH] (hydroxyl radical); 339.5
- C-H: [CH2]OC(=O)CC#CCO + [H] (hydrogen atom); 417.1
- C-H: COC(=O)[CH]C#CCO + [H] (hydrogen atom); 356.0
- C-H: COC(=O)CC#C[CH]O + [H] (hydrogen atom); 350.0
- O-H: COC(=O)CC#CC[O] + [H] (hydrogen atom); 445.1